**Bond dissociation enthalpies of C=CCOCC=CC#CC, computed (isolated molecules, 298.15 K, ±2 kJ/mol)**

bond	radicals formed	bond dissociation enthalpy (kJ/mol)
C-C	[CH]=C + [CH2]OCC=CC#CC	408
C-O	[CH2]C=C + CC#CC=CC[O]	298
C-O	C=CC[O] + [CH2]C=CC#CC	282
C-C	[CH2]OCC=C + [CH]=CC#CC	420
C-C	[CH]=CCOCC=C + [C]#CC	582
C-C	[C]#CC=CCOCC=C + [CH3]	515
C-H	[CH]=CCOCC=CC#CC + [H]	465
C-H	C=[C]COCC=CC#CC + [H]	457
C-H	C=C[CH]OCC=CC#CC + [H]	339
C-H	C=CCO[CH]C=CC#CC + [H]	323
C-H	C=CCOC[C]=CC#CC + [H]	464
C-H	C=CCOCC=[C]C#CC + [H]	424
C-H	[CH2]C#CC=CCOCC=C + [H]	367